# Conformers (computed, gas phase, atoms numbered as in the SMILES, hydrogens last, ±0.1 kcal/mol)

## OCC[C@@H]1C=C[C@H](C(F)(F)F)C=C1

conformer: shape | ΔE (kcal/mol)
1: H14-O1-C2-C3 -79°; O1-C2-C3-C4 75°; C2-C3-C4-C5 64°; C6-C7-C8-F9 176° | 0.00
2: H14-O1-C2-C3 -77°; O1-C2-C3-C4 72°; C2-C3-C4-C5 62°; C6-C7-C8-F9 176° | 0.01
3: H14-O1-C2-C3 176°; O1-C2-C3-C4 55°; C2-C3-C4-C5 -178°; C6-C7-C8-F9 -62° | 0.59
4: H14-O1-C2-C3 -179°; O1-C2-C3-C4 -180°; C2-C3-C4-C5 63°; C6-C7-C8-F9 -63° | 0.86
5: H14-O1-C2-C3 -67°; O1-C2-C3-C4 -55°; C2-C3-C4-C5 -61°; C6-C7-C8-F9 -62° | 1.00

## OCC[C@@H]1C=C[C@H](C2CCC2)C=C1

1: H14-O1-C2-C3 59°; O1-C2-C3-C4 -73°; C2-C3-C4-C5 64°; C6-C7-C8-C9 65° | 0.00
2: H14-O1-C2-C3 -61°; O1-C2-C3-C4 71°; C2-C3-C4-C5 61°; C6-C7-C8-C9 -53° | 0.67
3: H14-O1-C2-C3 -179°; O1-C2-C3-C4 -58°; C2-C3-C4-C5 -61°; C6-C7-C8-C9 66° | 1.49
4: H14-O1-C2-C3 -180°; O1-C2-C3-C4 -180°; C2-C3-C4-C5 63°; C6-C7-C8-C9 65° | 1.51
5: H14-O1-C2-C3 -178°; O1-C2-C3-C4 -57°; C2-C3-C4-C5 -60°; C6-C7-C8-C9 -56° | 1.92

## OCC[C@@H]1C=C[C@@H](C2CCC2)C=C1

1: H14-O1-C2-C3 -60°; O1-C2-C3-C4 72°; C2-C3-C4-C5 60°; C6-C7-C8-C9 54° | 0.00
2: H14-O1-C2-C3 178°; O1-C2-C3-C4 58°; C2-C3-C4-C5 -174°; C6-C7-C8-C9 -65° | 0.38
3: H14-O1-C2-C3 180°; O1-C2-C3-C4 -180°; C2-C3-C4-C5 63°; C6-C7-C8-C9 -65° | 0.46
4: H14-O1-C2-C3 179°; O1-C2-C3-C4 58°; C2-C3-C4-C5 -174°; C6-C7-C8-C9 54° | 1.16
5: H14-O1-C2-C3 179°; O1-C2-C3-C4 -180°; C2-C3-C4-C5 63°; C6-C7-C8-C9 177° | 1.21